## Reaction enthalpies from bond strengths, calculated (gas phase, 298.15 K, bond dissociation enthalpies in kcal/mol, ±0.6 kcal/mol)

C=Cc1cc2cccc(CC)c2[nH]1 + chloromethane (CCl) -> methane (C) + C=Cc1cc2ccc(Cl)c(CC)c2[nH]1
Broken: H-C in C=Cc1cc2cccc(CC)c2[nH]1 112.9, C-Cl in chloromethane (CCl) 83.6
Formed: H-C in methane (C) 104.7, C-Cl in C=Cc1cc2ccc(Cl)c(CC)c2[nH]1 97.6
ΔH = 196.5 - 202.3 = -5.8 kcal/mol